**Tautomeric equilibria (calculated, isolated molecules, 298.15 K, ±3 kJ/mol)**

| tautomer A | tautomer B | ΔH (A to B) (kJ/mol) | ΔG (A to B) (kJ/mol) |
| --- | --- | --- | --- |
| O=C(NC1CCNC1)NC1CCCc2ccccc21 | OC(=NC1CCNC1)NC1CCCc2ccccc21 | 53.8 | 55.0 |
| O=C(NC1CCNC1)NC1CCCc2ccccc21 | OC(=NC1CCCc2ccccc21)NC1CCNC1 | 80.8 | 78.9 |